**Proton affinities, computed (gas phase, 298.15 K, ±0.5 kcal/mol)**

**CC(C=O)CCF**

ion formed	atom	proton affinity (kcal/mol)
CC(C=[OH+])CCF	O	193.9

**C=CCC(=O)CC(O)[N+](=O)[O-]**

ion formed	atom	proton affinity (kcal/mol)
C=CCC(=[OH+])CC(O)[N+](=O)[O-]	O	198.0

**CP(C)CO[SiH3]**

ion formed	atom	proton affinity (kcal/mol)
C[PH+](C)CO[SiH3]	P	225.4
CP(C)C[OH+][SiH3]	O	193.5

**O=C(Nc1[nH]ncc1C=NC1CCC1)c1ccncc1**

ion formed	atom	proton affinity (kcal/mol)
O=C(Nc1[nH]ncc1C=[NH+]C1CCC1)c1ccncc1	N	225.2
O=C(Nc1[nH][nH+]cc1C=NC1CCC1)c1ccncc1	N	222.2
O=C(Nc1[nH]ncc1C=NC1CCC1)c1cc[nH+]cc1	N	221.2

**NC(=O)c1ccc2ccc(C(=O)O)nc2c1**

ion formed	atom	proton affinity (kcal/mol)
NC(=O)c1ccc2ccc(C(=O)O)[nH+]c2c1	N	221.3
NC(=[OH+])c1ccc2ccc(C(=O)O)nc2c1	O	208.0
NC(=O)c1ccc2ccc(C(O)=[OH+])nc2c1	O	203.0

**NCNS(=O)(=O)c1ccccc1**

ion formed	atom	proton affinity (kcal/mol)
[NH3+]CNS(=O)(=O)c1ccccc1	N	220.1